Geometry and vibrations (calculated, gas phase, Å, at the energy minimum)

COc1ccc([C@@H](C#N)CC2CCC2)cc1, C14H17NO

Vibrational wavenumbers, cm⁻¹: 23, 37, 50, 71, 93, 111, 135, 151, 186, 226, 249, 264, 314, 342, 388, 411, 421, 433, 506, 536, 575, 591, 632, 644, 733, 765, 783, 802, 824, 828, 842, 878, 908, 938, 948, 954, 973, 975, 994, 1031, 1039, 1082, 1091, 1124, 1133, 1151, 1183, 1200, 1202, 1210, 1214, 1225, 1255, 1261, 1269, 1273, 1289, 1293, 1301, 1333, 1340, 1350, 1369, 1406, 1457, 1480, 1482, 1487, 1492, 1507, 1518, 1518, 1556, 1631, 1666, 2290, 3024, 3030, 3040, 3044, 3051, 3059, 3071, 3084, 3092, 3111, 3118, 3134, 3161, 3168, 3182, 3208, 3222
Zero-point energy: 175.9 kcal/mol
Entropy at 298.15 K (vibrations below 60 cm^-1 counted as 60): 523.9 J/(mol K)
Rotational constants (GHz): 1.277, 0.219, 0.201

33
COc1ccc([C@@H](C#N)CC2CCC2)cc1 C14H17NO
H 1.39 1.76 -0.34
H -3.53 2.14 -0.40
C 2.00 -3.58 -0.28
C 0.58 -1.39 0.01
H 3.25 -1.42 0.63
C 0.31 1.84 -0.36
C -0.28 2.88 -1.05
C 0.23 -0.27 1.00
H 3.09 -4.37 1.45
H 0.31 3.61 -1.57
H -3.76 5.08 -2.41
C -1.84 1.02 0.29
C 1.36 -2.52 0.64
H -0.35 -1.76 -0.44
C -1.67 2.99 -1.07
C -2.46 2.06 -0.40
C -3.57 4.19 -1.81
H 1.16 0.09 1.45
C -0.46 0.89 0.32
C 3.21 -3.61 0.68
O -2.16 4.05 -1.77
H 1.46 -4.51 -0.45
H -4.04 3.33 -2.29
H 2.87 -2.01 2.26
C 2.77 -2.22 1.20
C -0.58 -0.81 2.10
H 0.76 -3.01 1.41
H 1.17 -0.94 -0.79
H -2.46 0.31 0.82
H 2.27 -3.14 -1.24
N -1.23 -1.27 2.94
H 4.21 -3.70 0.25
H -3.98 4.33 -0.81

C[Si](C)(C)c1ccnnc1CNN, C8H16N4Si

Vibrational wavenumbers, cm⁻¹: 32, 56, 79, 109, 130, 143, 156, 177, 189, 194, 206, 216, 227, 267, 279, 341, 368, 408, 413, 506, 517, 633, 652, 684, 702, 706, 713, 763, 769, 784, 816, 855, 862, 867, 874, 876, 952, 996, 1009, 1053, 1100, 1119, 1153, 1193, 1217, 1239, 1291, 1294, 1299, 1304, 1321, 1366, 1381, 1448, 1453, 1460, 1462, 1467, 1469, 1474, 1480, 1528, 1570, 1601, 1662, 3028, 3030, 3031, 3038, 3108, 3109, 3110, 3111, 3114, 3123, 3128, 3179, 3196, 3454, 3477, 3580
Zero-point energy: 151.2 kcal/mol
Entropy at 298.15 K (vibrations below 60 cm^-1 counted as 60): 518.3 J/(mol K)
Rotational constants (GHz): 0.906, 0.556, 0.407

29
C[Si](C)(C)c1ccnnc1CNN C8H16N4Si
C -1.25 0.55 -0.24
N -1.44 3.11 1.13
H 3.05 -0.49 -1.80
N -1.24 3.05 -0.29
H -1.58 4.08 1.37
H 1.70 -0.50 2.29
C 2.00 -0.21 -1.71
C -2.77 -1.56 0.31
H -2.29 2.60 1.38
H -0.99 -2.75 0.38
N -2.57 0.68 -0.13
H 1.31 -3.17 0.90
H 0.43 1.87 -0.10
N -3.35 -0.38 0.15
H 1.21 -3.26 -0.86
H -0.34 1.82 -1.68
H 3.16 -0.18 1.35
C 1.66 -2.72 -0.03
H 1.47 -0.62 -2.57
C -1.39 -1.75 0.23
H 2.74 -2.89 -0.08
H -2.15 3.01 -0.75
C 2.07 -0.06 1.37
C -0.57 -0.67 -0.05
Si 1.31 -0.89 -0.11
C -0.53 1.83 -0.61
H 1.86 1.01 1.41
H 1.94 0.87 -1.76
H -3.44 -2.37 0.53

O=C[C@@H]1C[C@@H](OC(=O)[C@@H]2CCCCCN2)CO[C@H]1C(F)(F)F, C14H20F3NO4

Vibrational wavenumbers, cm⁻¹: 22, 33, 38, 44, 63, 68, 80, 115, 127, 158, 166, 194, 213, 229, 240, 252, 282, 303, 308, 316, 345, 359, 388, 402, 417, 466, 474, 493, 520, 561, 577, 578, 648, 672, 713, 726, 761, 771, 789, 840, 845, 855, 869, 887, 908, 919, 933, 950, 985, 994, 1002, 1009, 1030, 1041, 1052, 1057, 1105, 1110, 1115, 1130, 1149, 1173, 1184, 1192, 1202, 1217, 1240, 1242, 1255, 1282, 1289, 1302, 1305, 1314, 1316, 1322, 1332, 1367, 1371, 1375, 1387, 1389, 1392, 1396, 1397, 1402, 1412, 1416, 1419, 1441, 1480, 1490, 1491, 1495, 1498, 1501, 1511, 1515, 1770, 1794, 2968, 3007, 3009, 3011, 3016, 3021, 3036, 3041, 3056, 3061, 3070, 3075, 3076, 3081, 3090, 3091, 3100, 3119, 3130, 3558
Zero-point energy: 216.1 kcal/mol
Entropy at 298.15 K (vibrations below 60 cm^-1 counted as 60): 623.4 J/(mol K)
Rotational constants (GHz): 0.417, 0.198, 0.165

42
O=C[C@@H]1C[C@@H](OC(=O)[C@@H]2CCCCCN2)CO[C@H]1C(F)(F)F C14H20F3NO4
H -3.08 -0.05 -1.26
C -2.08 0.30 -1.04
O 2.69 -0.36 -0.20
F 2.87 -1.53 3.11
H -1.08 3.12 2.06
H 2.53 0.02 -2.16
C 1.26 -2.08 0.81
O 0.13 -0.45 -1.35
H 1.65 -3.40 -0.84
C 1.09 -1.49 -1.62
H 0.61 -3.21 2.63
C -1.15 -0.73 -1.65
C -2.67 2.79 -1.04
C 1.29 -3.26 1.77
H -0.14 1.32 0.48
O -1.49 -1.69 -2.29
O 2.00 -4.21 1.58
H -0.82 1.92 -1.71
H -0.74 0.79 2.02
H -0.06 -3.01 -0.63
H -0.94 3.78 -0.27
C 2.62 -1.37 0.78
H 3.21 -1.58 -1.79
H -2.44 4.35 0.42
C -1.88 1.67 -1.71
C -1.05 1.21 1.07
C 2.93 -0.66 2.09
H -3.64 2.42 -0.69
C 2.45 -0.85 -1.51
H 0.93 -1.87 -2.63
C -1.70 2.57 1.34
F 4.15 -0.13 2.08
C -1.91 3.45 0.11
C 0.95 -2.60 -0.60
H 0.50 -1.36 1.12
N -1.92 0.24 0.41
H 3.41 -2.12 0.63
H -2.89 3.56 -1.79
H -2.18 1.56 -2.75
H -2.66 2.39 1.83
F 2.06 0.31 2.34
H -2.82 0.24 0.85